**Reaction energies (computed, gas phase, 298.15 K, ±0.02 eV)**

reaction	type	reaction enthalpy (eV)	ΔG (eV)	log10 K
CN(CN)C(=O)CS + ClCl = NCN(CCl)C(=O)CS + Cl	chlorination of a saturated carbon	-1.343	-1.285	21.7
CN(CN)C(=O)CS + C = CC(=O)N(C)CN + CS	exchange of groups with methane	0.080	-0.010	0.2
CN(CN)C(=O)CS + C = CCS + CN(C=O)CN	exchange of groups with methane	0.223	0.136	-2.3
CN(CN)C(=O)CS + O = CNCN + O=C(O)CS	hydrolysis of the C(=O)-N bond	0.323	0.262	-4.4
CN(CN)C(=O)CS + ClCl = CN(C(=O)CS)C(N)Cl + Cl	chlorination of a saturated carbon	-1.439	-1.387	23.4
C=NC[SiH3] + ClCl = C=NC([SiH3])Cl + Cl	chlorination of a saturated carbon	-1.359	-1.325	22.4
C=NC[SiH3] + [H][H] = CNC[SiH3]	hydrogenation of the C=N bond	-0.962	-0.592	10.0
CCC(=O)C=CCl + CN = CCC(C=CCl)=NC + O	imine formation with methylamine	-0.006	0.055	-0.9
CCC(=O)C=CCl + C = C=CCl + CCC(C)=O	exchange of groups with methane	0.202	0.100	-1.7
CCC(=O)C=CCl + Cl = CCC(=O)CC(Cl)Cl	addition of hydrogen chloride to the C=C bond	-0.513	-0.041	0.7
CCC(=O)C=CCl + Cl = CCC(=O)C(Cl)CCl	addition of hydrogen chloride to the C=C bond	-0.529	-0.059	1.0
CCC(=O)C=CCl + O = CCC(=O)CC(O)Cl	addition of water to the C=C bond	-0.674	-0.149	2.5
CCC(=O)C=CCl + Br = CCC(=O)CC(Cl)Br	addition of hydrogen bromide to the C=C bond	-0.576	-0.103	1.7
CCC(=O)C=CCl + C = CC + CC(=O)C=CCl	exchange of groups with methane	0.136	0.106	-1.8
CCC(=O)C=CCl + C=CC=C = CCC(=O)C1CC=CCC1Cl	Diels-Alder reaction with 1,3-butadiene	-1.745	-1.069	18.1
CC(C)(C)C1CN1 + ClCl = CC(C)(C)C1NC1Cl + Cl	chlorination of a saturated carbon	-1.324	-1.310	22.1
CC(C)(C)C1CN1 + ClCl = CC(C)(CCl)C1CN1 + Cl	chlorination of a saturated carbon	-1.268	-1.243	21.0
CC(C)(C)C1CN1 + C = CC + CC(C)C1CN1	exchange of groups with methane	0.203	0.140	-2.4
CC(C)(C)C1CN1 + C = CC(C)C + CC1CN1	exchange of groups with methane	0.219	0.137	-2.3
CSC1CCCC1 + OO = CS(=O)C1CCCC1 + O	oxidation of the sulfur atom with hydrogen peroxide	-2.349	-2.258	38.2
CSC1CCCC1 + ClCl = CSC1CCC(Cl)C1 + Cl	chlorination of a saturated carbon	-1.399	-1.351	22.8
CSC1CCCC1 + ClCl = CSC1CCCC1Cl + Cl	chlorination of a saturated carbon	-1.407	-1.364	23.1
C=CSC(C=C)CN + Cl = C=CC(CN)SCCCl	addition of hydrogen chloride to the C=C bond	-0.631	-0.183	3.1
C=CSC(C=C)CN + C = C=CCSC=C + CCN	exchange of groups with methane	0.221	0.101	-1.7
C=CSC(C=C)CN + BrBr = C=CSC(CN)C(Br)CBr	addition of bromine to the C=C bond	-1.232	-0.745	12.6
C=CSC(C=C)CN + Br = C=CC(CN)SCCBr	addition of hydrogen bromide to the C=C bond	-0.714	-0.258	4.4
C=CSC(C=C)CN + O = C=CC(CN)SC(C)O	addition of water to the C=C bond	-0.494	-0.025	0.4
C=CSC(C=C)CN + C=CC=C = C=CC(CN)SC1CC=CCC1	Diels-Alder reaction with 1,3-butadiene	-1.665	-1.018	17.2
C=CSC(C=C)CN + C = C=CSC(C)C=C + CN	exchange of groups with methane	0.210	0.098	-1.7
C=CSC(C=C)CN + Br = C=CSC(CN)CCBr	addition of hydrogen bromide to the C=C bond	-0.714	-0.256	4.3